# Computed deprotonation enthalpies (isolated molecules, 298.15 K, from a machine-learned potential, ±0.5 kcal/mol)

## COCC(=O)Nc1cccc(C(C)C)c1

ion formed: atom; deprotonation enthalpy (kcal/mol)
- COCC(=O)[N-]c1cccc(C(C)C)c1: N; 348.2
- CO[CH-]C(=O)Nc1cccc(C(C)C)c1: C; 369.1

## CN(C)N1CC(C#N)CC1=O

- CN(C)N1CC(C#N)[CH-]C1=O: C; 357.7
- CN(C)N1C[C-](C#N)CC1=O: C; 363.7

## O=Cc1cccc2cc(-c3ccccc3)[nH]c12

- O=Cc1cccc2cc(-c3ccccc3)[n-]c12: N; 339.8

## CCC1CN(C(N)=O)CCO1

- CCC1CN(C([NH-])=O)CCO1: N; 356.4

## COC(=O)NC(=O)Nc1cccs1

- COC(=O)[N-]C(=O)Nc1cccs1: N; 337.7
- COC(=O)NC(=O)[N-]c1cccs1: N; 342.0

## CC(=O)OC1CCN(F)CC1

- [CH2-]C(=O)OC1CCN(F)CC1: C; 365.2

## ClCC1C=CNC=C1

- ClCC1C=C[N-]C=C1: N; 355.7

## CC(C)c1ncccc1O

- CC(C)c1ncccc1[O-]: O; 341.7

## CC(=O)CCCCCF

- CC(=O)[CH-]CCCCF: C; 359.4
- [CH2-]C(=O)CCCCCF: C; 364.1